**Vibrations (computed, isolated molecules, harmonic)**

Cc1cccc(OCCN)c1, C9H13NO

Frequencies (harmonic, cm-1): 19, 49, 63, 125, 177, 213, 243, 258, 304, 322, 443, 451, 485, 521, 575, 625, 702, 754, 780, 852, 872, 882, 891, 938, 955, 982, 1013, 1017, 1063, 1072, 1117, 1124, 1149, 1186, 1196, 1210, 1268, 1293, 1325, 1348, 1350, 1406, 1417, 1450, 1473, 1497, 1506, 1509, 1513, 1530, 1634, 1656, 1664, 2999, 3019, 3040, 3075, 3083, 3107, 3129, 3178, 3184, 3196, 3224, 3511, 3597
Zero-point energy: 129.8 kcal/mol
Entropy at 298.15 K (vibrations below 60 cm^-1 counted as 60): 438.5 J/(mol K)
Rotational constants (GHz): 2.630, 0.536, 0.462

Cc1cccc(OCCO)c1, C9H12O2

Frequencies (harmonic, cm-1): 26, 48, 62, 120, 176, 212, 243, 298, 305, 388, 446, 452, 498, 522, 574, 630, 702, 754, 781, 872, 873, 890, 927, 965, 983, 1014, 1023, 1064, 1088, 1114, 1125, 1139, 1187, 1197, 1240, 1275, 1294, 1325, 1348, 1388, 1409, 1417, 1444, 1472, 1498, 1506, 1508, 1512, 1530, 1635, 1664, 3018, 3028, 3041, 3075, 3109, 3113, 3130, 3180, 3186, 3197, 3224, 3829
Zero-point energy: 121.9 kcal/mol
Entropy at 298.15 K (vibrations below 60 cm^-1 counted as 60): 435.9 J/(mol K)
Rotational constants (GHz): 2.643, 0.534, 0.459